**Computed bond strengths (isolated molecules, 298.15 K, machine-learned potential, ±0.4 kcal/mol)**

C#Cc1nnns1

bond  radicals formed                     bond dissociation enthalpy (kcal/mol)
C-C   [C]#C + [c]1nnns1                   139.5
C-H   [C]#Cc1nnns1 + hydrogen atom ([H])  134.9

COCCC=[N+]=[N-]

bond  radicals formed                             bond dissociation enthalpy (kcal/mol)
C-H   [CH2]OCCC=[N+]=[N-] + hydrogen atom ([H])   96.5
C-H   COCC[C]=[N+]=[N-] + hydrogen atom ([H])     95.6
C-H   CO[CH]CC=[N+]=[N-] + hydrogen atom ([H])    95.2
C-C   [CH2]COC + [CH]=[N+]=[N-]                   86.8
C-O   methoxy radical (C[O]) + [CH2]CC=[N+]=[N-]  86.5
C-O   methyl radical ([CH3]) + [N-]=[N+]=CCC[O]   84.3
C-H   COC[CH]C=[N+]=[N-] + hydrogen atom ([H])    74.8
C-C   [CH2]OC + [CH2]C=[N+]=[N-]                  68.6

CS(=O)C=C=Cc1ccc(C#N)cc1

bond  radicals formed                                     bond dissociation enthalpy (kcal/mol)
C-C   CS(=O)C=C=Cc1cc[c]cc1 + [C]#N                       133.7
C-H   CS(=O)C=C=Cc1c[c]c(C#N)cc1 + hydrogen atom ([H])    114.6
C-H   CS(=O)C=C=Cc1[c]cc(C#N)cc1 + hydrogen atom ([H])    114.0
C-H   [CH2]S(=O)C=C=Cc1ccc(C#N)cc1 + hydrogen atom ([H])  101.8
C-C   [CH]=C=CS(C)=O + N#Cc1cc[c]cc1                      96.0
C-H   CS(=O)[C]=C=Cc1ccc(C#N)cc1 + hydrogen atom ([H])    86.9
C-H   CS(=O)C=C=[C]c1ccc(C#N)cc1 + hydrogen atom ([H])    86.1
C-S   methyl radical ([CH3]) + N#Cc1ccc(C=C=C[S]=O)cc1    51.8
C-S   C[S]=O + [CH]=C=Cc1ccc(C#N)cc1                      35.6